Computed conformers (gas phase, atoms numbered as in the SMILES, hydrogens last, ±0.4 kJ/mol)

COC(=O)CC(=O)N(C)CC#N:

| conformer | shape | ΔE (kJ/mol) |
| --- | --- | --- |
| 1 | C1-O2-C3-O4 -1°; O2-C3-C5-C6 -170°; C3-C5-C6-O7 105°; C5-C6-N8-C9 10°; C6-N8-C10-C11 128° | 0.0 |
| 2 | C1-O2-C3-O4 0°; O2-C3-C5-C6 27°; C3-C5-C6-O7 -114°; C5-C6-N8-C9 -12°; C6-N8-C10-C11 95° | 0.7 |
| 3 | C1-O2-C3-O4 0°; O2-C3-C5-C6 -126°; C3-C5-C6-O7 98°; C5-C6-N8-C9 -174°; C6-N8-C10-C11 -86° | 2.7 |

COC(=O)CC(=O)N(C)CC(C)=O:

| conformer | shape | ΔE (kJ/mol) |
| --- | --- | --- |
| 1 | C1-O2-C3-O4 1°; O2-C3-C5-C6 170°; C3-C5-C6-O7 -104°; C5-C6-N8-C9 -11°; C6-N8-C10-C11 95° | 0.0 |
| 2 | C1-O2-C3-O4 5°; O2-C3-C5-C6 66°; C3-C5-C6-O7 -105°; C5-C6-N8-C9 -12°; C6-N8-C10-C11 72° | 1.6 |
| 3 | C1-O2-C3-O4 2°; O2-C3-C5-C6 72°; C3-C5-C6-O7 -111°; C5-C6-N8-C9 18°; C6-N8-C10-C11 -75° | 2.4 |
| 4 | C1-O2-C3-O4 0°; O2-C3-C5-C6 -149°; C3-C5-C6-O7 103°; C5-C6-N8-C9 -10°; C6-N8-C10-C11 78° | 3.4 |
| 5 | C1-O2-C3-O4 -5°; O2-C3-C5-C6 -87°; C3-C5-C6-O7 5°; C5-C6-N8-C9 -16°; C6-N8-C10-C11 73° | 4.2 |

COC(=O)CC(=O)N(C)CC(N)=O:

| conformer | shape | ΔE (kJ/mol) |
| --- | --- | --- |
| 1 | C1-O2-C3-O4 -1°; O2-C3-C5-C6 -175°; C3-C5-C6-O7 104°; C5-C6-N8-C9 3°; C6-N8-C10-C11 -93°; hydrogen bond N12-H···O4 2.10 Å | 0.0 |
| 2 | C1-O2-C3-O4 1°; O2-C3-C5-C6 172°; C3-C5-C6-O7 -99°; C5-C6-N8-C9 -17°; C6-N8-C10-C11 86°; hydrogen bond N12-H···O7 2.08 Å | 3.4 |
| 3 | C1-O2-C3-O4 0°; O2-C3-C5-C6 28°; C3-C5-C6-O7 -111°; C5-C6-N8-C9 -14°; C6-N8-C10-C11 84°; hydrogen bond N12-H···O7 2.07 Å | 4.2 |
| 4 | C1-O2-C3-O4 1°; O2-C3-C5-C6 62°; C3-C5-C6-O7 -104°; C5-C6-N8-C9 -9°; C6-N8-C10-C11 86°; hydrogen bond N12-H···O7 2.05 Å | 5.2 |
| 5 | C1-O2-C3-O4 0°; O2-C3-C5-C6 167°; C3-C5-C6-O7 -98°; C5-C6-N8-C9 176°; C6-N8-C10-C11 -122°; hydrogen bond N12-H···O4 2.01 Å | 5.9 |

COC(=O)CC(=O)N(C)CC=O:

| conformer | shape | ΔE (kJ/mol) |
| --- | --- | --- |
| 1 | C1-O2-C3-O4 4°; O2-C3-C5-C6 66°; C3-C5-C6-O7 -111°; C5-C6-N8-C9 -175°; C6-N8-C10-C11 -89° | 0.0 |
| 2 | C1-O2-C3-O4 -1°; O2-C3-C5-C6 -71°; C3-C5-C6-O7 111°; C5-C6-N8-C9 -17°; C6-N8-C10-C11 80° | 2.1 |
| 3 | C1-O2-C3-O4 -2°; O2-C3-C5-C6 -88°; C3-C5-C6-O7 104°; C5-C6-N8-C9 -173°; C6-N8-C10-C11 -78° | 3.7 |
| 4 | C1-O2-C3-O4 5°; O2-C3-C5-C6 84°; C3-C5-C6-O7 -2°; C5-C6-N8-C9 14°; C6-N8-C10-C11 -83° | 4.1 |
| 5 | C1-O2-C3-O4 0°; O2-C3-C5-C6 -157°; C3-C5-C6-O7 103°; C5-C6-N8-C9 -179°; C6-N8-C10-C11 103° | 5.4 |